## Deprotonation enthalpies of C=CC1COC(=O)C1COC, calculated (isolated molecules, 298.15 K, from a machine-learned potential, ±2 kJ/mol)

{"ion_formed": "C=CC1COC(=O)[C-]1COC", "atom": "C", "deprotonation_enthalpy_kj_per_mol": 1496.3}